Calculated reaction thermochemistry (gas phase, 298.15 K, ±3 kJ/mol)

reaction: ΔH (kJ/mol) | ΔG (kJ/mol)
- COC1CC(Cl)CCC1S(C)(=O)=O + chlorine, ClCl -> COC1CC(Cl)CCC1(Cl)S(C)(=O)=O + hydrogen chloride, Cl: -116.3 | -110.6
- COC1CC(Cl)CCC1S(C)(=O)=O -> COC1C=CCCC1S(C)(=O)=O + hydrogen chloride, Cl: 69.6 | 23.9
- COC1CC(Cl)CCC1S(C)(=O)=O + chlorine, ClCl -> COC1CC(Cl)(Cl)CCC1S(C)(=O)=O + hydrogen chloride, Cl: -119.3 | -114.9
- COC1CC(Cl)CCC1S(C)(=O)=O -> COC1CC=CCC1S(C)(=O)=O + hydrogen chloride, Cl: 66.0 | 19.7
- COC1CC(Cl)CCC1S(C)(=O)=O + water, O -> COC1CC(O)CCC1S(C)(=O)=O + hydrogen chloride, Cl: 23.8 | 25.5
- COC1CC(S)CCC1C + chlorine, ClCl -> COC1CC(S)CCC1(C)Cl + hydrogen chloride, Cl: -138.8 | -134.4
- COC1CC(S)CCC1C + chlorine, ClCl -> COC1(Cl)CC(S)CCC1C + hydrogen chloride, Cl: -146.4 | -141.0
- COC1CCC(C#N)CC1C + water, O -> COC1CCC(C(N)=O)CC1C: -67.9 | -23.8
- COC1CCC(C#N)CC1C + methane, C -> hydrogen cyanide, C#N + COC1CCC(C)CC1C: 41.6 | 39.2
- COC1CCC(C#N)CC1C + chlorine, ClCl -> COC1CCC(C#N)CC1CCl + hydrogen chloride, Cl: -120.3 | -118.1
- COC1CCC(C#N)CC1C + chlorine, ClCl -> COC1CC(Cl)C(C#N)CC1C + hydrogen chloride, Cl: -124.2 | -121.6
- COC1CCC(C(C)C)C(O)C1 + chlorine, ClCl -> COC1CC(O)C(C(C)C)CC1Cl + hydrogen chloride, Cl: -132.0 | -130.6
- COC1CCC(C(C)C)C(O)C1 -> COC1CC=C(C(C)C)CC1 + water, O: 36.1 | -16.8
- COC1CCC(C(C)C)C(O)C1 + methane, C -> ethane, CC + CCC1CCC(OC)CC1O: 16.9 | 7.5
- COC1CCC(C(C)C)C(O)C1 -> COC1CCC(C(C)C)C(=O)C1 + hydrogen, [H][H]: 61.0 | 22.1
- COC1CCC(C(C)C)C(O)C1 + chlorine, ClCl -> COC1CC(O)C(C(C)C)C(Cl)C1 + hydrogen chloride, Cl: -117.0 | -116.5
- COC1CCC(C(C)C)C(O)C1 -> COC1C=CC(C(C)C)CC1 + water, O: 48.5 | -2.8
- COC1CCC(C(C)C)C(O)C1 + methane, C -> propane, CCC + COC1CCC(C)C(O)C1: 12.8 | 0.8
- COC1CCC(C(N)=O)C(SC)C1 + hydrogen peroxide, OO -> COC1CCC(C(N)=O)C(S(C)=O)C1 + water, O: -227.9 | -216.0
- COC1CCC(C(N)=O)C(SC)C1 + water, O -> COC1CCC(C(=O)O)C(SC)C1 + ammonia, N: 8.2 | 10.3
- COC1CCC(C(N)=O)C(SC)C1 + methane, C -> COC1CCC(C)C(SC)C1 + formamide, NC=O: 38.2 | 29.3
- COC1CCC(C(N)=O)C(SC)C1 + chlorine, ClCl -> COC1CCC(Cl)(C(N)=O)C(SC)C1 + hydrogen chloride, Cl: -131.1 | -124.9
- COC1CCC(C(N)=O)C(SC)C1 + chlorine, ClCl -> COC1CC(Cl)C(C(N)=O)C(SC)C1 + hydrogen chloride, Cl: -129.2 | -126.7
- COC1CCC(CN)C(Cl)C1 + water, O -> COC1CCC(CN)C(O)C1 + hydrogen chloride, Cl: 25.7 | 28.0
- COC1CCC(CN)C(Cl)C1 + chlorine, ClCl -> COC1CC(Cl)C(CN)CC1Cl + hydrogen chloride, Cl: -129.7 | -125.8
- COC1CCC(CN)C(Cl)C1 -> COC1CC=C(CN)CC1 + hydrogen chloride, Cl: 62.3 | 14.3
- COC1CCC(CN)C(Cl)C1 -> COC1C=CC(CN)CC1 + hydrogen chloride, Cl: 74.6 | 27.9
- COC1CCC(CN)C(Cl)C1 + methane, C -> methylamine, CN + COC1CCC(C)C(Cl)C1: 20.2 | 10.8
- COC1CCC(CN)C(Cl)C1 + chlorine, ClCl -> NCC1CCC(OCCl)CC1Cl + hydrogen chloride, Cl: -135.3 | -131.6
- COC1CCC(Cl)CC1CO + water, O -> COC1CCC(O)CC1CO + hydrogen chloride, Cl: 23.8 | 25.6
- COC1CCC(Cl)CC1CO + chlorine, ClCl -> COC1C(Cl)CC(Cl)CC1CO + hydrogen chloride, Cl: -123.2 | -118.5
- COC1CCC(Cl)CC1CO -> COC1CCC=CC1CO + hydrogen chloride, Cl: 67.9 | 21.8
- COC1CCC(Cl)CC1CO + chlorine, ClCl -> COC1CC(Cl)C(Cl)CC1CO + hydrogen chloride, Cl: -120.9 | -118.0
- COC1CCC(Cl)CC1CO -> COC1CCC(Cl)CC1C=O + hydrogen, [H][H]: 75.7 | 38.5
- COC1CCC(Cl)CC1CO + methane, C -> methanol, CO + COC1CCC(Cl)CC1C: 29.0 | 18.7
- COC1CCC(Cl)CC1CO -> COC1CC=CCC1CO + hydrogen chloride, Cl: 65.8 | 20.4
- COC1CCC(Cl)CC1CO -> C=C1CC(Cl)CCC1OC + water, O: 33.6 | -13.5
- COC1CCC(N(C)C)C(C(F)(F)F)C1 + chlorine, ClCl -> COC1CCC(N(C)CCl)C(C(F)(F)F)C1 + hydrogen chloride, Cl: -129.1 | -126.2
- COC1CCC(N(C)C)C(C(F)(F)F)C1 + chlorine, ClCl -> COC1CC(Cl)C(N(C)C)C(C(F)(F)F)C1 + hydrogen chloride, Cl: -118.2 | -114.4
- COC1CCC(N(C)C)C(C(F)(F)F)C1 + methane, C -> COC1CCC(N(C)C)C(C)C1 + fluoroform, FC(F)F: 41.5 | 33.7
- COC1CCC(N(C)C)CC1N + chlorine, ClCl -> COC1CCC(Cl)(N(C)C)CC1N + hydrogen chloride, Cl: -143.8 | -141.0
- COC1CCC(N(C)C)CC1N + chlorine, ClCl -> COC1CCC(N(C)CCl)CC1N + hydrogen chloride, Cl: -142.3 | -139.0
- COC1CCC(N)CC1S(C)(=O)=O + chlorine, ClCl -> COC1C(Cl)CC(N)CC1S(C)(=O)=O + hydrogen chloride, Cl: -115.9 | -113.9
- COC1CCC(N)CC1S(C)(=O)=O + chlorine, ClCl -> COC1CCC(N)C(Cl)C1S(C)(=O)=O + hydrogen chloride, Cl: -115.7 | -110.8
- COC1CCC(NC(C)=O)C(C=O)C1 + water, O -> COC1CCC(NC(C)=O)C(C(O)O)C1: -18.1 | 27.8
- COC1CCC(NC(C)=O)C(C=O)C1 + hydrogen cyanide, C#N -> COC1CCC(NC(C)=O)C(C(O)C#N)C1: -57.7 | -10.1
- COC1CCC(NC(C)=O)C(C=O)C1 + methanol, CO -> COC1CCC(NC(C)=O)C(C(O)OC)C1: -35.7 | 14.8
- COC1CCC(NC(C)=O)C(C=O)C1 + hydrogen peroxide, OO -> COC1CCC(NC(C)=O)C(C(=O)O)C1 + water, O: -367.0 | -360.9
- COC1CCC(NC(C)=O)C(C=O)C1 + methane, C -> formaldehyde, C=O + COC1CCC(NC(C)=O)C(C)C1: 52.6 | 42.7
- COC1CCC(NC(C)=O)C(C=O)C1 + hydroxylamine, NO -> COC1CCC(NC(C)=O)C(C=NO)C1 + water, O: -48.0 | -44.3
- COC1CCC(NC(C)=O)C(C=O)C1 + methylamine, CN -> CN=CC1CC(OC)CCC1NC(C)=O + water, O: -17.8 | -14.9
- COC1CCC(NC(C)=O)C(C=O)C1 + chlorine, ClCl -> COC1CC(Cl)C(NC(C)=O)C(C=O)C1 + hydrogen chloride, Cl: -114.0 | -115.3
- COC1CCC(NC(C)=O)CC1S + chlorine, ClCl -> COC1CC(Cl)C(NC(C)=O)CC1S + hydrogen chloride, Cl: -131.0 | -125.3
- COC1CCC(NC(C)=O)CC1S + chlorine, ClCl -> COC1CCC(NC(=O)CCl)CC1S + hydrogen chloride, Cl: -111.3 | -101.0
- COC1CCC(NC(C)=O)CC1S + water, O -> acetic acid, CC(=O)O + COC1CCC(N)CC1S: 22.5 | 19.1
- COC1CCC(NC(C)=O)CC1S + methane, C -> ethane, CC + COC1CCC(NC=O)CC1S: 38.0 | 37.1